# Reaction enthalpies from bond strengths (calculated, isolated molecules, 298.15 K, bond dissociation enthalpies in kJ/mol, ±2 kJ/mol)

CC(=O)CN1CC1c1ccncc1 + F (hydrogen fluoride) -> CC(=O)F + CN1CC1c1ccncc1: ΔH -12 kJ/mol
  broken: C-C in CC(=O)CN1CC1c1ccncc1 330, F-H in F (hydrogen fluoride) 570
  formed: C-F in CC(=O)F 509, C-H in CN1CC1c1ccncc1 403